Reaction enthalpies from bond strengths (calculated, isolated molecules, 298.15 K, bond dissociation enthalpies in kJ/mol, machine-learned potential, ±2 kJ/mol)

N#Cc1ccc(CO)cc1 + F -> N#Cc1ccc(F)cc1 + CO; broken C-C in N#Cc1ccc(CO)cc1 415.4, F-H in F 570.3; formed C-F in N#Cc1ccc(F)cc1 529.2, C-H in CO 401.6; ΔH 985.7 - 930.8 = 54.9 kJ/mol

C#Cc1csc(C(C)=O)n1 + Br -> CC(=O)c1nc(Br)cs1 + C#C; broken C-C in C#Cc1csc(C(C)=O)n1 586.8, Br-H in Br 364.7; formed C-Br in CC(=O)c1nc(Br)cs1 342.8, C-H in C#C 557.2; ΔH 951.5 - 900.0 = 51.5 kJ/mol